One bond to hydrogen stretched or pressed, calculated positions (Å) and forces (eV/Å, ±0.009). Atoms in the order of the SMILES, hydrogens last

molecule,bond,relaxed length (Å),length (Å),"force on H, away from its neighbour (eV/Å)",energy above the relaxed shape (eV)
CP(C)CO/C=C/c1ccco1,C11–H25,1.074,1.397,-5.065,1.097

**CP(C)CO/C=C/c1ccco1**

C1: at (-0.297, -0.361, 3.856); force (0.019, -0.019, -0.006)
P2: at (1.293, -0.813, 3.061); force (-0.004, -0.005, -0.007)
C3: at (2.158, 0.803, 3.137); force (-0.006, 0.000, -0.001)
C4: at (0.763, -0.787, 1.298); force (-0.015, 0.000, 0.006)
O5: at (0.094, 0.423, 0.963); force (-0.010, -0.012, -0.019)
C6: at (-0.344, 0.536, -0.312); force (0.019, -0.003, 0.043)
C7: at (-0.213, -0.365, -1.297); force (0.009, -0.021, 0.008)
C8: at (-0.720, -0.137, -2.630); force (0.038, -0.092, -0.050)
C9: at (-0.692, -0.907, -3.754); force (-0.032, 0.117, 0.068)
C10: at (-1.347, -0.152, -4.778); force (-0.099, 0.070, -0.236)
C11: at (-1.723, 1.014, -4.202); force (-2.152, 3.753, -1.347)
O12: at (-1.349, 1.044, -2.891); force (-0.172, 0.268, -0.155)
H13: at (-0.722, 0.544, 3.427); force (-0.009, 0.017, -0.007)
H14: at (-1.006, -1.181, 3.741); force (-0.002, -0.002, 0.004)
H15: at (-0.127, -0.213, 4.922); force (0.000, 0.005, 0.010)
H16: at (2.440, 1.003, 4.169); force (-0.001, 0.002, 0.009)
H17: at (3.071, 0.754, 2.544); force (0.009, -0.002, -0.003)
H18: at (1.534, 1.614, 2.768); force (-0.003, 0.002, -0.002)
H19: at (0.101, -1.641, 1.121); force (0.001, 0.012, 0.003)
H20: at (1.647, -0.912, 0.666); force (0.011, 0.003, -0.006)
H21: at (-0.840, 1.482, -0.469); force (-0.012, 0.018, -0.012)
H22: at (0.284, -1.311, -1.142); force (-0.012, 0.017, -0.004)
H23: at (-0.257, -1.886, -3.836); force (0.008, -0.030, -0.018)
H24: at (-1.513, -0.438, -5.801); force (-0.006, 0.007, 0.008)
H25: at (-2.390, 2.148, -4.671); force (2.423, -4.104, 1.714)